**Conformers, calculated (isolated molecules, atoms numbered as in the SMILES, hydrogens last, from a machine-learned potential, ±0.4 kJ/mol)**

COC(=O)C1=CCC[C@H]1c1ccc(OC)cc1

conformer: shape | energy above the lowest (kJ/mol)
1: C1-O2-C3-O4 0°; O2-C3-C5-C6 -6°; C8-C9-C10-C11 67°; C12-C13-O14-C15 179° | 0.0
2: C1-O2-C3-O4 -1°; O2-C3-C5-C6 -9°; C8-C9-C10-C11 -143°; C12-C13-O14-C15 0° | 0.4
3: C1-O2-C3-O4 -2°; O2-C3-C5-C6 176°; C8-C9-C10-C11 -114°; C12-C13-O14-C15 0° | 0.4
4: C1-O2-C3-O4 -2°; O2-C3-C5-C6 176°; C8-C9-C10-C11 -118°; C12-C13-O14-C15 179° | 0.8
5: C1-O2-C3-O4 -2°; O2-C3-C5-C6 158°; C8-C9-C10-C11 -105°; C12-C13-O14-C15 -1° | 1.3

NNCCOc1cnon1

1: H11-N1-N2-C3 149°; N1-N2-C3-C4 61°; N2-C3-C4-O5 72°; C3-C4-O5-C6 -96°; C4-O5-C6-C7 -174°; hydrogen bond N1-H···N10 2.28 Å | 0.0
2: H11-N1-N2-C3 -33°; N1-N2-C3-C4 175°; N2-C3-C4-O5 -65°; C3-C4-O5-C6 -180°; C4-O5-C6-C7 180° | 4.5
3: H11-N1-N2-C3 -153°; N1-N2-C3-C4 76°; N2-C3-C4-O5 -178°; C3-C4-O5-C6 179°; C4-O5-C6-C7 179° | 8.0
4: H11-N1-N2-C3 -34°; N1-N2-C3-C4 62°; N2-C3-C4-O5 62°; C3-C4-O5-C6 -177°; C4-O5-C6-C7 180° | 8.1
5: H11-N1-N2-C3 -86°; N1-N2-C3-C4 179°; N2-C3-C4-O5 -64°; C3-C4-O5-C6 -81°; C4-O5-C6-C7 -179° | 8.6

O=C(O)C1CCCCCCC1

1: O1-C2-O3-H12 -1°; O1-C2-C4-C5 -28° | 0.0
2: O1-C2-O3-H12 1°; O1-C2-C4-C5 7° | 2.1
3: O1-C2-O3-H12 0°; O1-C2-C4-C5 109° | 3.4
4: O1-C2-O3-H12 1°; O1-C2-C4-C5 128° | 4.1
5: O1-C2-O3-H12 0°; O1-C2-C4-C5 -115° | 6.4

CSc1n[nH]c(C(F)(F)F)n1

1: C1-S2-C3-N4 1°; N5-C6-C7-F8 0° | 0.0
2: C1-S2-C3-N4 -180°; N5-C6-C7-F8 -120° | 1.1